## Conformers of C1CO[C@H]2OCC[C@@H]3COCC[C@@]32C1 (calculated, gas phase, atoms numbered as in the SMILES, hydrogens last, ±0.1 kcal/mol)

conformer	shape	ΔE (kcal/mol)
1	differs in other angles	0.00
2	differs in other angles	2.08
3	differs in other angles	3.56
4	differs in other angles	5.48